# Computed proton affinities (gas phase, 298.15 K, ±2 kJ/mol)

## CC(=O)NC1C=COC=C1

ion formed,atom,proton affinity (kJ/mol)
CC(=[OH+])NC1C=COC=C1,O,904.1

## O=C1CCC(O)CC1[N+](=O)[O-]

ion formed,atom,proton affinity (kJ/mol)
O=[N+]([O-])C1CC(O)CCC1=[OH+],O,829.1

## C#CC1CCC=CC1N(C)C

ion formed,atom,proton affinity (kJ/mol)
C#CC1CCC=CC1[NH+](C)C,N,985.4

## N#CC1CC(N)CCCCN1

ion formed,atom,proton affinity (kJ/mol)
N#CC1CC(N)CCCC[NH2+]1,N,948.1
N#CC1CC([NH3+])CCCCN1,N,943.3
[NH+]#CC1CC(N)CCCCN1,N,832.5